Conformers (calculated, gas phase, atoms numbered as in the SMILES, hydrogens last, ±0.004 eV)

COC(=O)c1cncc(C=O)c1:

conformer: shape | ΔE (eV)
1: C1-O2-C3-O4 0°; O2-C3-C5-C6 179°; C8-C9-C10-O11 179° | 0.000
2: C1-O2-C3-O4 0°; O2-C3-C5-C6 0°; C8-C9-C10-O11 0° | 0.007
3: C1-O2-C3-O4 0°; O2-C3-C5-C6 0°; C8-C9-C10-O11 -180° | 0.008
4: C1-O2-C3-O4 0°; O2-C3-C5-C6 -178°; C8-C9-C10-O11 2° | 0.022

COC(=O)c1cncc(Cc2ccccc2)c1:

1: C1-O2-C3-O4 0°; O2-C3-C5-C6 -1°; C8-C9-C10-C11 114°; C9-C10-C11-C12 106° | 0.000
2: C1-O2-C3-O4 0°; O2-C3-C5-C6 0°; C8-C9-C10-C11 -107°; C9-C10-C11-C12 -103° | 0.002
3: C1-O2-C3-O4 0°; O2-C3-C5-C6 180°; C8-C9-C10-C11 -124°; C9-C10-C11-C12 -114° | 0.007
4: C1-O2-C3-O4 0°; O2-C3-C5-C6 -1°; C8-C9-C10-C11 -65°; C9-C10-C11-C12 111° | 0.009
5: C1-O2-C3-O4 0°; O2-C3-C5-C6 0°; C8-C9-C10-C11 -94°; C9-C10-C11-C12 -91° | 0.010